# Calculated geometry and vibrations of O=[N+]([O-])[C@H]1CSC[C@@H]2CCC[C@@H]21, C8H13NO2S (gas phase, Å, at the energy minimum)

Frequencies (harmonic, cm-1): 40, 78, 100, 156, 175, 196, 262, 296, 315, 337, 400, 510, 575, 605, 659, 698, 715, 754, 804, 813, 825, 858, 882, 909, 925, 958, 995, 1008, 1046, 1060, 1086, 1100, 1117, 1155, 1203, 1226, 1243, 1250, 1260, 1276, 1306, 1311, 1314, 1331, 1342, 1347, 1360, 1387, 1397, 1417, 1467, 1478, 1498, 1504, 1526, 1605, 3016, 3044, 3055, 3057, 3062, 3068, 3074, 3097, 3101, 3105, 3117, 3122, 3131
Zero-point energy: 553 kJ/mol
Entropy at 298.15 K (vibrations below 60 cm^-1 counted as 60): 432.0 J/(mol K)
Rotational constants (GHz): 1.084, 0.793, 0.548

25
C8H13NO2S
H 2.60 -1.09 0.40
H 1.51 -1.10 -2.02
H 1.46 0.64 1.59
C 1.63 -1.33 0.84
H -1.62 1.61 2.26
C -0.32 -0.28 -1.21
H -2.33 0.58 1.04
H -0.95 -1.18 1.62
C -0.60 1.70 0.33
O 0.23 0.97 -3.10
H -1.27 -0.64 -0.82
S 0.82 -2.55 -0.22
O -1.88 0.66 -2.67
C 0.56 -1.45 -1.63
H 0.06 -2.04 -2.40
C -0.48 -0.23 1.86
H -1.25 2.13 -0.43
C 0.82 -0.07 1.05
H 1.81 -1.84 1.79
H -0.28 -0.23 2.93
H -0.03 2.52 0.77
C -1.38 0.95 1.43
H 1.22 1.11 -0.75
C 0.37 0.66 -0.22
N -0.69 0.51 -2.43